Distorted molecules, calculated positions (Å), displacements from the relaxed shape (Å), forces (kcal/mol/Å, ±0.2) and work on the way back, half of force times distance (kcal/mol). Atoms in the order of the SMILES, hydrogens last

C/N=C(/[SiH3])Cc1ccc(Cl)cc1:

atom x y z dx dy dz Fx Fy Fz work
C1 -2.378 1.812 1.631 0.000 0.000 0.000 -1.1 -0.7 -0.2 0.0
N2 -0.971 2.143 1.427 0.000 0.000 0.000 -3.3 -5.5 0.8 0.0
C3 -0.112 1.210 1.254 0.000 0.000 0.000 23.9 19.6 -3.8 0.0
Si4 1.648 1.823 0.937 0.000 0.000 0.000 1.1 4.7 0.3 0.0
C5 -0.285 -0.260 1.205 0.105 0.022 -0.019 -108.8 -16.0 15.1 6.0
C6 0.026 -0.873 -0.100 0.000 0.000 0.000 19.4 -2.7 -13.3 0.0
C7 -0.470 -0.336 -1.290 0.000 0.000 0.000 -1.1 0.5 0.5 0.0
C8 -0.101 -0.857 -2.522 0.000 0.000 0.000 -0.4 -1.3 1.1 0.0
C9 0.783 -1.928 -2.564 0.000 0.000 0.000 0.1 0.2 -0.6 0.0
Cl10 1.255 -2.583 -4.096 0.000 0.000 0.000 -0.1 0.2 0.4 0.0
C11 1.299 -2.476 -1.399 0.000 0.000 0.000 -0.9 -1.9 0.3 0.0
C12 0.916 -1.942 -0.173 0.000 0.000 0.000 0.2 -2.2 -3.6 0.0
H13 -2.754 1.097 0.896 0.000 0.000 0.000 0.0 0.0 0.5 0.0
H14 -2.532 1.393 2.627 0.000 0.000 0.000 -0.2 -0.1 -0.1 0.0
H15 -2.961 2.725 1.555 0.000 0.000 0.000 0.3 0.0 0.0 0.0
H16 1.921 2.981 1.803 0.000 0.000 0.000 0.6 0.3 -0.2 0.0
H17 2.605 0.735 1.236 0.000 0.000 0.000 -0.2 -0.1 0.0 0.0
H18 1.797 2.205 -0.480 0.000 0.000 0.000 0.5 0.0 -0.2 0.0
H19 0.187 -0.753 2.023 0.000 0.000 0.000 18.6 -6.2 11.8 0.0
H20 -1.442 -0.493 1.418 0.000 0.000 0.000 50.5 9.5 -8.6 0.0
H21 -1.148 0.508 -1.254 0.000 0.000 0.000 0.5 0.5 0.0 0.0
H22 -0.486 -0.440 -3.440 0.000 0.000 0.000 -0.2 0.2 -0.3 0.0
H23 1.989 -3.305 -1.451 0.000 0.000 0.000 -0.2 0.3 -0.2 0.0
H24 1.320 -2.364 0.737 0.000 0.000 0.000 0.7 0.6 0.1 0.0

Sum of the work: 6.0 kcal/mol. Energy above the relaxed shape: 6.6 kcal/mol

O=[N+]([O-])C/C(O)=N/O:

atom x y z dx dy dz Fx Fy Fz work
O1 1.245 -1.122 -2.605 0.008 -0.017 -0.006 -12.8 0.1 30.7 0.1
N2 0.973 -1.001 -1.387 -0.031 -0.043 0.025 10.5 54.8 -89.1 2.5
O3 1.275 -1.751 -0.540 -0.007 -0.010 -0.017 9.5 -44.7 52.6 0.3
C4 0.364 0.351 -1.033 0.011 0.009 -0.007 -16.9 -38.1 0.1 0.3
C5 -0.378 0.219 0.212 -0.013 -0.010 -0.052 31.9 53.9 85.4 2.7
O6 -1.457 -0.526 0.192 0.003 0.009 -0.049 -34.5 -12.3 47.7 1.3
N7 0.090 0.899 1.280 0.013 0.022 0.008 -33.9 -41.0 -51.0 0.9
O8 -0.805 0.639 2.368 -0.018 -0.007 0.006 1.9 -4.7 -19.1 0.1
H9 -0.295 0.585 -1.833 0.016 -0.011 0.012 -8.1 5.3 -17.5 0.2
H10 1.145 1.044 -0.945 -0.011 -0.026 0.002 25.4 18.4 2.1 0.4
H11 -1.844 -0.546 1.143 -0.024 0.004 0.004 22.9 3.5 -48.8 0.4
H12 -0.432 1.163 3.069 -0.067 0.033 -0.005 4.1 4.9 6.8 0.1

Sum of the work: 9.0 kcal/mol. Energy above the relaxed shape: 9.3 kcal/mol

C=C(C)[C@@H]1C[C@@H]1/C=C/C#N:

atom x y z dx dy dz Fx Fy Fz work
C1 1.072 0.237 -2.175 0.000 0.000 0.000 -0.4 0.7 -1.4 0.0
C2 1.180 0.516 -0.875 0.000 0.000 0.000 0.3 -6.4 -4.2 0.0
C3 1.202 1.920 -0.350 0.000 0.000 0.000 0.8 -0.8 1.9 0.0
C4 1.284 -0.543 0.164 0.000 0.000 0.000 -2.8 -33.6 13.1 0.0
C5 0.783 -2.009 0.029 0.064 -0.101 0.050 -120.9 184.4 -100.6 15.7
C6 0.047 -0.960 0.954 0.000 0.000 0.000 23.6 -19.8 -3.7 0.0
C7 -1.254 -0.396 0.600 0.000 0.000 0.000 0.0 -6.5 -4.2 0.0
C8 -2.227 -0.160 1.492 0.000 0.000 0.000 0.2 -0.1 0.8 0.0
C9 -3.484 0.397 1.106 0.000 0.000 0.000 0.5 0.4 -0.1 0.0
N10 -4.509 0.850 0.809 0.000 0.000 0.000 -0.1 0.0 0.0 0.0
H11 1.066 -0.781 -2.538 0.000 0.000 0.000 0.3 0.0 0.3 0.0
H12 0.994 1.029 -2.908 0.000 0.000 0.000 -0.1 -0.3 0.2 0.0
H13 1.163 2.649 -1.156 0.000 0.000 0.000 -0.2 -0.4 -0.5 0.0
H14 0.355 2.091 0.316 0.000 0.000 0.000 -0.2 0.2 0.3 0.0
H15 2.108 2.097 0.234 0.000 0.000 0.000 -0.7 -0.2 -0.4 0.0
H16 2.173 -0.474 0.779 0.000 0.000 0.000 -0.1 4.7 2.2 0.0
H17 1.250 -2.749 0.397 0.000 0.000 0.000 75.6 -117.1 61.2 0.0
H18 0.184 -2.112 -0.936 0.000 0.000 0.000 24.8 -9.8 33.2 0.0
H19 0.199 -1.158 2.006 0.000 0.000 0.000 -0.5 4.5 2.0 0.0
H20 -1.424 -0.155 -0.443 0.000 0.000 0.000 -0.1 0.2 0.0 0.0
H21 -2.099 -0.385 2.542 0.000 0.000 0.000 0.0 -0.1 -0.1 0.0

Sum of the work: 15.7 kcal/mol. Energy above the relaxed shape: 14.5 kcal/mol

CC/C=C\[C@@H](C=O)c1ccc(C(F)(F)F)cc1:

atom x y z dx dy dz Fx Fy Fz work
C1 0.308 2.762 0.375 0.013 0.018 0.000 -17.3 2.2 -8.1 0.1
C2 0.200 2.510 -1.124 0.003 0.009 0.008 -8.0 -3.5 -2.3 0.0
C3 1.422 1.822 -1.652 0.001 -0.001 0.013 7.1 24.7 1.6 0.0
C4 1.524 0.551 -2.002 0.009 0.007 0.033 -13.7 -18.2 -11.7 0.3
C5 0.344 -0.460 -1.990 -0.031 -0.022 0.006 68.0 17.5 0.9 1.2
C6 0.796 -1.770 -2.642 0.062 -0.010 0.012 -55.0 -3.6 -9.5 1.7
O7 1.868 -2.057 -3.081 0.037 -0.002 -0.028 13.6 1.0 3.3 -0.2
C8 -0.052 -0.740 -0.588 0.044 0.014 0.000 -59.8 -2.7 4.7 1.3
C9 -1.440 -0.608 -0.262 -0.008 0.014 -0.037 80.2 -34.9 81.5 2.1
C10 -1.835 -0.900 1.078 0.011 -0.010 0.003 -5.5 13.3 -37.5 0.2
C11 -0.923 -1.316 2.023 -0.008 -0.011 0.005 19.6 9.9 -21.6 0.2
C12 -1.358 -1.620 3.399 -0.006 0.007 -0.017 36.8 -18.4 29.1 0.4
F13 -1.599 -2.935 3.559 0.008 0.001 -0.006 -6.7 3.7 -2.3 0.0
F14 -0.386 -1.350 4.353 0.027 -0.038 0.038 -21.0 1.9 -26.0 0.8
F15 -2.430 -0.949 3.720 0.038 0.025 -0.035 -18.8 7.6 11.2 0.5
C16 0.420 -1.440 1.646 -0.003 0.023 -0.018 -16.7 -8.7 17.6 0.2
C17 0.848 -1.183 0.377 0.021 0.004 0.010 -4.0 6.4 -15.4 0.1
H18 0.371 1.814 0.867 0.004 0.015 -0.045 1.9 -12.2 12.4 0.4
H19 -0.568 3.300 0.762 0.010 0.018 0.019 5.6 -2.5 -3.1 0.0
H20 1.191 3.328 0.588 0.010 -0.005 -0.025 11.3 7.9 5.2 0.0
H21 -0.712 1.934 -1.346 -0.020 0.025 0.001 7.6 2.1 2.4 0.0
H22 0.079 3.462 -1.622 0.010 0.003 0.020 0.1 6.5 -6.1 0.1
H23 2.326 2.453 -1.747 0.008 0.021 -0.027 -12.3 -9.3 3.9 0.2
H24 2.481 0.200 -2.363 0.020 0.047 0.025 -1.7 -6.1 -0.3 0.2
H25 -0.494 -0.064 -2.539 -0.006 -0.010 0.011 -7.9 -0.8 -7.1 0.0
H26 -0.110 -2.453 -2.753 -0.006 0.024 -0.031 20.8 2.6 3.2 0.1
H27 -2.123 -0.287 -0.940 0.032 -0.002 0.016 -41.7 19.8 -43.9 1.0
H28 -2.871 -0.751 1.319 0.010 0.016 -0.037 -5.2 -2.0 5.7 0.1
H29 1.100 -1.790 2.378 -0.042 -0.004 -0.024 15.2 -4.3 12.8 0.5
H30 1.881 -1.308 0.112 0.012 -0.017 0.018 7.3 -0.1 -0.5 0.0

Sum of the work: 11.6 kcal/mol. Energy above the relaxed shape: 11.5 kcal/mol